Geometry of O=C(CC(=O)O[C@@H]1CCC[C@@H]2OCNC[C@@H]2CC1)N[C@H]1CCN1, C16H27N3O4 (computed, isolated molecules, Å, at the energy minimum)

50
O=C(CC(=O)O[C@@H]1CCC[C@@H]2OCNC[C@@H]2CC1)N[C@H]1CCN1 C16H27N3O4
O 1.595 -1.691 4.703
H -1.522 -0.146 0.028
C 1.519 -1.053 -2.629
H -1.523 -1.265 -2.112
C -2.367 -0.655 6.018
N 0.096 -0.003 4.608
H -1.818 1.353 -2.428
H 1.039 -2.699 -1.389
C 1.034 -0.811 4.073
H -0.400 0.617 3.985
H -1.163 -2.324 -0.783
C 0.312 -0.093 1.703
H -0.528 0.607 -5.857
H -2.737 -0.724 4.992
O 0.398 -0.699 0.519
H -0.423 2.352 -2.714
C 1.834 1.619 -5.083
H 0.951 1.034 -1.190
O 2.021 0.896 -3.873
C -0.726 1.326 -2.497
C 0.506 -2.062 -2.095
H -1.774 1.494 5.604
H 0.478 3.005 -4.538
H 0.180 -2.720 -2.905
H 1.953 0.926 -5.924
H -0.892 -2.182 5.676
C -0.578 -0.314 -0.490
C -0.525 1.280 -4.996
H -3.169 -0.900 6.710
C -0.359 0.452 -3.709
C -0.134 1.003 -1.126
H -1.478 1.809 -4.993
C -0.746 -1.521 -1.393
C -0.323 -0.177 5.988
H 2.378 -1.607 -3.012
C -1.587 0.653 6.267
H 2.618 2.370 -5.112
O -0.535 0.726 1.985
N -1.106 -1.387 6.263
H 2.165 0.254 2.628
H 1.892 -1.440 2.235
H 1.906 -0.449 -1.814
H 0.546 -0.068 6.631
C 1.054 -0.143 -3.759
H -1.639 0.975 7.302
N 0.549 2.246 -5.203
H -0.421 1.800 -0.439
H 1.083 -0.735 -4.689
C 1.418 -0.544 2.622
H -1.055 -0.386 -3.785

Rotational constants (GHz): 0.703, 0.090, 0.087